# Geometry and vibrations, calculated (isolated molecules, Å, at the energy minimum)

## NC[C@@H](Cc1ccc(F)cc1)c1ccc(N)cc1, C15H17FN2

35
NC[C@@H](Cc1ccc(F)cc1)c1ccc(N)cc1
H 0.98 -0.83 -1.64
H 2.01 0.59 -0.14
H -0.93 -1.51 -3.02
C 1.50 2.66 0.10
H 2.55 -3.50 2.46
C -0.54 -1.30 1.73
C 1.14 1.17 0.20
N 1.82 3.14 -1.24
C 1.82 -1.49 2.13
H -3.26 1.65 -1.30
H 0.68 3.26 0.49
F 0.32 -4.77 2.23
H 2.62 2.64 -1.61
C -0.68 -2.68 1.85
C -2.33 1.11 -1.38
C -1.02 -0.66 -2.35
H -1.41 -0.70 1.51
C 0.71 -0.69 1.86
C 1.70 -2.87 2.25
C 0.88 0.79 1.67
N -3.35 -0.39 -3.00
H 2.36 2.86 0.74
H 1.71 1.15 2.28
H 2.79 -1.04 2.24
H 1.05 2.94 -1.87
H -1.64 -3.16 1.74
H -3.12 -0.90 -3.84
C -2.23 0.03 -2.26
C 0.45 -3.44 2.11
H -4.01 0.34 -3.19
C -0.02 0.80 -0.68
C -1.24 1.48 -0.61
C 0.06 -0.28 -1.57
H -0.02 1.31 2.01
H -1.35 2.32 0.07

Frequencies (harmonic, cm-1): 19, 34, 41, 54, 76, 127, 151, 171, 191, 224, 274, 276, 319, 342, 368, 377, 415, 419, 422, 429, 482, 501, 528, 537, 583, 634, 646, 652, 710, 731, 745, 773, 828, 831, 836, 845, 848, 858, 871, 897, 949, 954, 969, 971, 976, 1032, 1035, 1044, 1069, 1090, 1107, 1121, 1144, 1165, 1177, 1183, 1200, 1229, 1236, 1263, 1290, 1306, 1316, 1321, 1340, 1353, 1359, 1383, 1386, 1406, 1449, 1472, 1488, 1502, 1552, 1559, 1632, 1643, 1657, 1659, 1666, 1675, 3010, 3029, 3037, 3075, 3082, 3163, 3166, 3172, 3179, 3182, 3183, 3213, 3214, 3491, 3564, 3574, 3666
Zero-point energy: 768 kJ/mol
Entropy at 298.15 K (vibrations below 60 cm^-1 counted as 60): 542.2 J/(mol K)
Rotational constants (GHz): 0.532, 0.292, 0.210

## CCc1nncc(C#N)c1Cl, C7H6ClN3

17
CCc1nncc(C#N)c1Cl
H -0.33 -2.31 1.10
C -1.53 -0.51 0.94
C -0.61 0.21 0.00
N -1.12 0.54 -1.18
H -2.03 -2.53 1.52
C 2.87 1.47 -0.40
Cl 1.39 0.06 1.85
H 1.44 1.93 -2.63
N 3.98 1.76 -0.24
H -1.55 -2.37 -0.17
H -2.55 -0.24 0.65
C 1.50 1.13 -0.62
C -1.35 -2.03 0.84
N -0.38 1.15 -2.11
H -1.36 -0.18 1.96
C 0.89 1.43 -1.84
C 0.73 0.49 0.32

Frequencies (harmonic, cm-1): 67, 75, 127, 156, 186, 214, 269, 309, 370, 397, 422, 521, 548, 566, 601, 642, 787, 798, 809, 922, 940, 1004, 1068, 1079, 1093, 1149, 1209, 1288, 1296, 1342, 1387, 1415, 1446, 1490, 1508, 1514, 1551, 1606, 2288, 3046, 3072, 3116, 3132, 3137, 3207
Zero-point energy: 318 kJ/mol
Entropy at 298.15 K (vibrations below 60 cm^-1 counted as 60): 417.5 J/(mol K)
Rotational constants (GHz): 1.399, 0.871, 0.566

## N/C=C/C=N\c1ccc([N+](=O)[O-])cc1, C9H9N3O2

23
N/C=C/C=N\c1ccc([N+](=O)[O-])cc1
H 0.62 -3.73 -2.04
N 1.85 -3.82 -0.38
C -0.56 -1.40 -1.85
H -1.70 1.14 2.54
C 0.19 2.60 0.12
H -2.12 -0.46 0.67
C -1.47 0.39 0.53
H 2.37 -4.57 -0.78
H -0.83 -2.04 -2.70
O 0.60 4.24 2.23
C 0.95 -3.16 -1.18
C -0.41 2.37 1.35
C -0.87 0.59 -0.72
H 0.74 -1.36 -0.09
H 0.82 3.46 -0.01
N -0.16 3.30 2.45
C -1.25 1.28 1.57
C 0.43 -1.94 -0.94
H 2.32 -3.29 0.33
O -0.71 3.08 3.52
H 0.39 1.87 -1.89
C -0.06 1.71 -0.92
N -1.15 -0.27 -1.79

Frequencies (harmonic, cm-1): 12, 41, 58, 118, 133, 150, 213, 237, 303, 333, 359, 374, 419, 470, 495, 507, 526, 579, 605, 643, 659, 717, 782, 801, 839, 844, 871, 885, 954, 981, 991, 1005, 1030, 1057, 1117, 1133, 1185, 1188, 1226, 1260, 1312, 1337, 1338, 1340, 1383, 1438, 1441, 1526, 1574, 1638, 1646, 1650, 1677, 1709, 3104, 3173, 3181, 3198, 3203, 3232, 3233, 3606, 3728
Zero-point energy: 459 kJ/mol
Entropy at 298.15 K (vibrations below 60 cm^-1 counted as 60): 469.8 J/(mol K)
Rotational constants (GHz): 1.423, 0.305, 0.284

## NC1=C[C@@H](Cc2ccccc2)C1, C11H13N

25
NC1=C[C@@H](Cc2ccccc2)C1
H 0.34 -1.79 0.56
C -0.68 -0.38 -1.90
C -0.25 0.70 -1.14
H -0.06 -1.26 -1.97
N 2.19 -2.27 2.91
C -2.28 1.88 -1.75
C -1.07 1.83 -1.07
C 2.02 0.07 1.97
H -0.75 2.69 -0.49
H -2.20 -1.19 -3.18
H -0.55 -1.24 2.00
C 0.79 0.34 1.12
C -2.70 0.79 -2.51
H -2.90 2.76 -1.70
H 1.69 -0.12 -0.77
C -1.89 -0.34 -2.59
H 1.51 -2.92 3.28
H 1.55 1.60 -0.44
H 2.89 -2.04 3.60
H -3.64 0.82 -3.05
C 1.03 0.65 -0.36
C 1.65 -1.19 2.24
H 2.87 0.68 2.24
H 0.09 1.07 1.54
C 0.37 -1.13 1.44

Frequencies (harmonic, cm-1): 38, 54, 78, 129, 215, 284, 307, 356, 391, 412, 423, 457, 509, 584, 609, 629, 693, 712, 755, 774, 819, 834, 859, 904, 924, 951, 986, 995, 1003, 1018, 1027, 1050, 1075, 1085, 1093, 1121, 1172, 1198, 1203, 1214, 1231, 1237, 1264, 1320, 1333, 1358, 1376, 1396, 1477, 1486, 1493, 1532, 1631, 1643, 1653, 1708, 3028, 3034, 3046, 3077, 3098, 3166, 3168, 3184, 3193, 3202, 3206, 3566, 3672
Zero-point energy: 561 kJ/mol
Entropy at 298.15 K (vibrations below 60 cm^-1 counted as 60): 429.4 J/(mol K)
Rotational constants (GHz): 2.664, 0.443, 0.411